Tautomers (computed, isolated molecules, 298.15 K, ±0.5 kcal/mol)

| tautomer A | tautomer B | ΔH (A to B) (kcal/mol) | ΔG (A to B) (kcal/mol) |
| --- | --- | --- | --- |
| CSCOC(=O)NC[N+](=O)[O-] | CSCOC(O)=NC=[N+]([O-])O | 25.9 | 26.5 |
| CSCOC(=O)NC[N+](=O)[O-] | CSCOC(O)=NC[N+](=O)[O-] | 18.8 | 19.6 |
| CSCOC(=O)NC[N+](=O)[O-] | CSCOC(=O)NC=[N+]([O-])O | 12.1 | 11.6 |
| CSCOC(=O)NCc1ccccc1 | CSCOC(O)=NCc1ccccc1 | 20.3 | 20.2 |